**Geometry, calculated (gas phase, Å, at the energy minimum)**

14
C4H5F3O2
C -0.1451 0.8895 -1.5166
F 1.1847 0.9469 -1.6465
H -0.3916 -1.2066 -1.6838
O 0.4027 -1.9929 0.5267
F -0.6766 1.0866 -2.7240
C 0.2865 0.1746 1.4515
H 0.9391 -1.3577 2.3761
H 0.9610 0.9530 1.0825
O 0.8010 -0.4285 2.6000
F -0.5137 1.9215 -0.7467
H -1.6656 -0.3732 -0.7841
H -0.6724 0.6588 1.6607
C 0.0791 -0.8398 0.3519
C -0.5891 -0.4322 -0.9478
SMILES: O=C(CO)CC(F)(F)F

16
C5H8O3
C 0.4506 -0.8492 -0.2486
O 1.1682 1.3504 0.6457
H -1.1808 1.3646 -0.5760
H -3.2470 -0.2005 0.0542
C -1.7019 0.4403 -0.8481
O -1.6989 -1.4052 0.6275
H 3.0772 0.8180 1.4141
H -1.5330 0.2797 -1.9190
O -3.0671 0.5189 -0.5653
C 1.1410 -0.0659 0.8375
H 0.6944 -1.9065 -0.1536
C 2.4021 0.6263 0.5913
H 0.7831 -0.4789 -1.2186
H 0.9053 -0.3672 1.8518
H 2.8502 0.5653 -0.3924
C -1.0435 -0.6900 -0.1005
SMILES: O=C(CO)C[C@H]1CO1

24
C10H12O2
C -1.6767 -0.6733 -1.7905
H 0.1552 2.7146 0.5738
H 2.2944 1.7350 1.3120
H 0.2124 0.2843 -2.1470
C -1.7472 0.7983 0.5607
H 1.0660 2.1022 -0.8041
H 2.0150 -1.5314 1.9606
H 2.7958 -2.0769 -0.5267
C -0.6318 0.1901 -1.4760
H -1.7791 1.3740 1.4778
C 1.7029 -1.4956 0.9105
O 2.7630 -0.0491 -0.6203
C 1.4692 1.0765 1.0381
H 0.6091 -1.5798 0.8951
O 2.3008 -2.5206 0.1756
C 2.0535 -0.1376 0.3608
H -3.5709 -1.4728 -1.1719
C -2.7590 -0.8027 -0.9280
H -3.6347 -0.1524 0.9219
H -1.6438 -1.2437 -2.7079
C -2.7935 -0.0617 0.2492
H 0.9433 0.7817 1.9475
C 0.5104 1.8071 0.0854
C -0.6543 0.9338 -0.2966
SMILES: O=C(CO)CCc1ccccc1

12
C3H6O2S
C 0.1773 0.8839 -1.0966
H 0.0834 -1.9663 -0.0759
H 1.4156 2.0040 -0.1877
H -0.1542 -1.1209 2.5556
C 0.2146 0.1179 0.2028
C -0.5787 -1.1659 0.2602
H 0.4179 0.1984 -1.9155
H -0.8571 1.2151 -1.2483
H -1.4164 -1.1221 -0.4341
S -1.2446 -1.5313 1.8976
O 1.0579 1.9656 -1.0844
O 0.8842 0.5216 1.1263
SMILES: O=C(CO)CS